## Computed vibrations (isolated molecules, harmonic)

### CC(C)(C)/C=C/[C@@H]1C[C@@H]1CO, C10H18O

Harmonic vibrations (cm^-1): 26, 51, 99, 114, 145, 214, 239, 272, 285, 298, 312, 321, 346, 363, 384, 415, 450, 503, 519, 589, 770, 785, 846, 851, 888, 941, 946, 955, 961, 962, 996, 1005, 1024, 1051, 1053, 1064, 1076, 1135, 1160, 1175, 1219, 1245, 1248, 1252, 1298, 1315, 1337, 1353, 1396, 1397, 1403, 1417, 1430, 1448, 1486, 1491, 1494, 1500, 1510, 1511, 1520, 1526, 1712, 3015, 3022, 3024, 3029, 3098, 3099, 3102, 3103, 3106, 3106, 3110, 3112, 3136, 3158, 3164, 3172, 3232, 3804
Zero-point energy: 164.0 kcal/mol
Entropy at 298.15 K (vibrations below 60 cm^-1 counted as 60): 462.8 J/(mol K)
Rotational constants (GHz): 1.834, 0.556, 0.490

### CC(C)(C)/C=C\[C@@H]1C[C@@H]1CO, C10H18O

Harmonic vibrations (cm^-1): 29, 42, 98, 137, 163, 234, 244, 261, 294, 303, 316, 346, 369, 380, 396, 422, 436, 514, 611, 670, 730, 768, 825, 836, 867, 912, 946, 950, 959, 964, 993, 1010, 1017, 1051, 1058, 1066, 1075, 1135, 1138, 1167, 1220, 1242, 1246, 1255, 1278, 1344, 1350, 1368, 1398, 1404, 1412, 1426, 1442, 1461, 1488, 1489, 1495, 1500, 1512, 1513, 1515, 1527, 1693, 3021, 3023, 3026, 3032, 3100, 3100, 3101, 3103, 3106, 3110, 3111, 3120, 3134, 3138, 3165, 3214, 3232, 3799
Zero-point energy: 164.3 kcal/mol
Entropy at 298.15 K (vibrations below 60 cm^-1 counted as 60): 455.8 J/(mol K)
Rotational constants (GHz): 1.767, 0.677, 0.586

### CC(C)(C)/C=C\[C@@H]1C[C@H]1CO, C10H18O

Harmonic vibrations (cm^-1): 24, 29, 91, 126, 155, 215, 243, 259, 274, 290, 296, 342, 350, 381, 389, 406, 422, 491, 571, 663, 735, 768, 809, 860, 893, 918, 944, 957, 961, 971, 983, 1006, 1038, 1051, 1055, 1069, 1090, 1118, 1155, 1180, 1220, 1236, 1244, 1247, 1286, 1319, 1350, 1355, 1397, 1401, 1403, 1424, 1444, 1469, 1486, 1491, 1496, 1503, 1510, 1513, 1518, 1528, 1711, 2997, 3023, 3025, 3030, 3095, 3099, 3100, 3104, 3106, 3107, 3110, 3116, 3128, 3141, 3165, 3223, 3235, 3829
Zero-point energy: 164.1 kcal/mol
Entropy at 298.15 K (vibrations below 60 cm^-1 counted as 60): 462.5 J/(mol K)
Rotational constants (GHz): 1.864, 0.529, 0.474